## Computed bond strengths (isolated molecules, 298.15 K, some bonds left out, ±2 kJ/mol)

### C=Cc1cc(S)nc(S(C)(=O)=O)c1

bond	radicals formed	bond dissociation enthalpy (kJ/mol)
C-S	C=Cc1cc(S)nc([S](=O)=O)c1 + methyl radical ([CH3])	305.6
C-S	C=Cc1c[c]nc(S)c1 + C[S](=O)=O	323.8
C-S	C=Cc1c[c]nc(S(C)(=O)=O)c1 + sulfanyl radical ([SH])	360.1
S-H	C=Cc1cc([S])nc(S(C)(=O)=O)c1 + hydrogen atom ([H])	363.0
C-H	C=[C]c1cc(S)nc(S(C)(=O)=O)c1 + hydrogen atom ([H])	436.0
C-H	[CH2]S(=O)(=O)c1cc(C=C)cc(S)n1 + hydrogen atom ([H])	438.3
C-H	[CH]=Cc1cc(S)nc(S(C)(=O)=O)c1 + hydrogen atom ([H])	466.7
C-H	C=Cc1[c]c(S)nc(S(C)(=O)=O)c1 + hydrogen atom ([H])	477.3
C-H	C=Cc1[c]c(S(C)(=O)=O)nc(S)c1 + hydrogen atom ([H])	485.4
C-C	vinyl radical ([CH]=C) + CS(=O)(=O)c1c[c]cc(S)n1	488.7

### C=Cc1cc(SC)cc(C(C)C)n1

bond	radicals formed	bond dissociation enthalpy (kJ/mol)
C-S	C=Cc1cc([S])cc(C(C)C)n1 + methyl radical ([CH3])	297.4
C-C	C=Cc1cc(SC)cc([CH]C)n1 + methyl radical ([CH3])	325.2
C-S	C=Cc1c[c]cc(C(C)C)n1 + C[S]	363.5
C-H	C=Cc1cc(SC)cc([C](C)C)n1 + hydrogen atom ([H])	363.7
C-H	[CH2]Sc1cc(C=C)nc(C(C)C)c1 + hydrogen atom ([H])	396.1
C-C	C=Cc1cc(SC)c[c]n1 + isopropyl radical (C[CH]C)	407.6
C-H	[CH2]C(C)c1cc(SC)cc(C=C)n1 + hydrogen atom ([H])	427.9
C-C	vinyl radical ([CH]=C) + CSc1c[c]nc(C(C)C)c1	468.2
C-H	C=Cc1cc(SC)[c]c(C(C)C)n1 + hydrogen atom ([H])	471.7
C-H	C=Cc1[c]c(SC)cc(C(C)C)n1 + hydrogen atom ([H])	471.9
C-H	[CH]=Cc1cc(SC)cc(C(C)C)n1 + hydrogen atom ([H])	472.9

### CC(=O)Nc1cc(C#N)cc(S)n1

bond	radicals formed	bond dissociation enthalpy (kJ/mol)
C-S	CC(=O)Nc1cc(C#N)c[c]n1 + sulfanyl radical ([SH])	358.0
S-H	CC(=O)Nc1cc(C#N)cc([S])n1 + hydrogen atom ([H])	360.9
C-N	acetyl radical (C[C]=O) + N#Cc1cc([NH])nc(S)c1	366.6
C-C	methyl radical ([CH3]) + N#Cc1cc(S)nc(N[C]=O)c1	374.8
C-H	[CH2]C(=O)Nc1cc(C#N)cc(S)n1 + hydrogen atom ([H])	409.8
N-H	CC(=O)[N]c1cc(C#N)cc(S)n1 + hydrogen atom ([H])	440.4
C-N	CC([NH])=O + N#Cc1c[c]nc(S)c1	467.6
C-H	CC(=O)Nc1cc(C#N)[c]c(S)n1 + hydrogen atom ([H])	486.9
C-H	CC(=O)Nc1[c]c(C#N)cc(S)n1 + hydrogen atom ([H])	486.9
C-C	CC(=O)Nc1c[c]cc(S)n1 + [C]#N	547.5

### CC(=O)Nc1cc(C(C)C)cc(Br)n1

bond	radicals formed	bond dissociation enthalpy (kJ/mol)
C-C	C[CH]c1cc(Br)nc(NC(C)=O)c1 + methyl radical ([CH3])	324.3
C-Br	CC(=O)Nc1cc(C(C)C)c[c]n1 + bromine atom ([Br])	327.9
C-H	C[C](C)c1cc(Br)nc(NC(C)=O)c1 + hydrogen atom ([H])	363.9
C-N	acetyl radical (C[C]=O) + CC(C)c1cc([NH])nc(Br)c1	366.1
C-C	methyl radical ([CH3]) + CC(C)c1cc(Br)nc(N[C]=O)c1	372.3
C-H	[CH2]C(=O)Nc1cc(C(C)C)cc(Br)n1 + hydrogen atom ([H])	409.7
C-H	[CH2]C(C)c1cc(Br)nc(NC(C)=O)c1 + hydrogen atom ([H])	426.5
C-C	CC(=O)Nc1c[c]cc(Br)n1 + isopropyl radical (C[CH]C)	428.2
N-H	CC(=O)[N]c1cc(C(C)C)cc(Br)n1 + hydrogen atom ([H])	438.0
C-N	CC([NH])=O + CC(C)c1c[c]nc(Br)c1	469.4
C-H	CC(=O)Nc1[c]c(C(C)C)cc(Br)n1 + hydrogen atom ([H])	477.1
C-H	CC(=O)Nc1cc(C(C)C)[c]c(Br)n1 + hydrogen atom ([H])	480.8

### CC(=O)Nc1cc(C2CC2)cc(O)n1

bond	radicals formed	bond dissociation enthalpy (kJ/mol)
C-N	acetyl radical (C[C]=O) + [NH]c1cc(C2CC2)cc(O)n1	358.7
C-C	methyl radical ([CH3]) + O=[C]Nc1cc(C2CC2)cc(O)n1	368.8
O-H	CC(=O)Nc1cc(C2CC2)cc([O])n1 + hydrogen atom ([H])	393.8
C-H	[CH2]C(=O)Nc1cc(C2CC2)cc(O)n1 + hydrogen atom ([H])	409.5
C-H	CC(=O)Nc1cc([C]2CC2)cc(O)n1 + hydrogen atom ([H])	416.7
N-H	CC(=O)[N]c1cc(C2CC2)cc(O)n1 + hydrogen atom ([H])	426.5
C-H	CC(=O)Nc1cc(C2[CH]C2)cc(O)n1 + hydrogen atom ([H])	454.1
C-N	CC([NH])=O + Oc1cc(C2CC2)c[c]n1	466.8
C-C	CC(=O)Nc1c[c]cc(O)n1 + [CH]1CC1	477.5
C-H	CC(=O)Nc1[c]c(C2CC2)cc(O)n1 + hydrogen atom ([H])	478.2
C-O	CC(=O)Nc1cc(C2CC2)c[c]n1 + hydroxyl radical ([OH])	479.5
C-H	CC(=O)Nc1cc(C2CC2)[c]c(O)n1 + hydrogen atom ([H])	483.3

### CC(=O)Nc1cc(C2CC2)cc([N+](=O)[O-])n1

bond	radicals formed	bond dissociation enthalpy (kJ/mol)
C-N	CC(=O)Nc1cc(C2CC2)c[c]n1 + O=[N+][O-]	283.4
C-N	acetyl radical (C[C]=O) + [NH]c1cc(C2CC2)cc([N+](=O)[O-])n1	373.1
C-C	methyl radical ([CH3]) + O=[C]Nc1cc(C2CC2)cc([N+](=O)[O-])n1	374.9
C-H	[CH2]C(=O)Nc1cc(C2CC2)cc([N+](=O)[O-])n1 + hydrogen atom ([H])	410.3
C-H	CC(=O)Nc1cc([C]2CC2)cc([N+](=O)[O-])n1 + hydrogen atom ([H])	416.1
N-H	CC(=O)[N]c1cc(C2CC2)cc([N+](=O)[O-])n1 + hydrogen atom ([H])	446.8
C-H	CC(=O)Nc1cc(C2[CH]C2)cc([N+](=O)[O-])n1 + hydrogen atom ([H])	455.0
C-N	CC([NH])=O + O=[N+]([O-])c1cc(C2CC2)c[c]n1	472.7
C-H	CC(=O)Nc1[c]c(C2CC2)cc([N+](=O)[O-])n1 + hydrogen atom ([H])	476.6
C-C	CC(=O)Nc1c[c]cc([N+](=O)[O-])n1 + [CH]1CC1	483.0
C-H	CC(=O)Nc1cc(C2CC2)[c]c([N+](=O)[O-])n1 + hydrogen atom ([H])	484.3

### CC(=O)Nc1cc(F)nc(Br)c1

bond	radicals formed	bond dissociation enthalpy (kJ/mol)
C-Br	CC(=O)Nc1c[c]nc(F)c1 + bromine atom ([Br])	326.9
C-N	acetyl radical (C[C]=O) + [NH]c1cc(F)nc(Br)c1	370.0
C-C	methyl radical ([CH3]) + O=[C]Nc1cc(F)nc(Br)c1	374.0
C-H	[CH2]C(=O)Nc1cc(F)nc(Br)c1 + hydrogen atom ([H])	410.4
N-H	CC(=O)[N]c1cc(F)nc(Br)c1 + hydrogen atom ([H])	430.6
C-N	CC([NH])=O + Fc1c[c]cc(Br)n1	467.0
C-H	CC(=O)Nc1[c]c(Br)nc(F)c1 + hydrogen atom ([H])	484.6
C-H	CC(=O)Nc1[c]c(F)nc(Br)c1 + hydrogen atom ([H])	486.2
C-F	CC(=O)Nc1c[c]nc(Br)c1 + fluorine atom ([F])	530.2